## Effects of one substituent (calculated, gas phase, 298.15 K, from a machine-learned potential, ±0.5 kcal/mol)

### Bond dissociation enthalpy

substituent: molecule; product; bond dissociation enthalpy (kcal/mol)
hydroxy: O=CC(=O)CO; O=CC(=O)[CH]O + [H]; 77.5
propynyl: CC#CCC(=O)C=O; CC#C[CH]C(=O)C=O + [H]; 81.7
ethynyl: C#CCC(=O)C=O; C#C[CH]C(=O)C=O + [H]; 83.4
chloro: O=CC(=O)CCl; O=CC(=O)[CH]Cl + [H]; 87.7
fluoro: O=CC(=O)CF; O=CC(=O)[CH]F + [H]; 89.0
formyl: O=CCC(=O)C=O; O=C[CH]C(=O)C=O + [H]; 90.0
2-oxopropyl: CC(=O)CCC(=O)C=O; CC(=O)C[CH]C(=O)C=O + [H]; 92.2
carboxy: O=CC(=O)CC(=O)O; O=CC(=O)[CH]C(=O)O + [H]; 92.7

mercapto: O=C(NCS)c1cccc(Cc2ccccc2)c1; [NH]C(=O)c1cccc(Cc2ccccc2)c1 + [CH2]S; 89.2
amino: NCNC(=O)c1cccc(Cc2ccccc2)c1; [CH2]N + [NH]C(=O)c1cccc(Cc2ccccc2)c1; 90.9
H: CNC(=O)c1cccc(Cc2ccccc2)c1; [CH3] + [NH]C(=O)c1cccc(Cc2ccccc2)c1; 93.4
chloro: O=C(NCCl)c1cccc(Cc2ccccc2)c1; [NH]C(=O)c1cccc(Cc2ccccc2)c1 + [CH2]Cl; 93.5
methyl: CCNC(=O)c1cccc(Cc2ccccc2)c1; [CH2]C + [NH]C(=O)c1cccc(Cc2ccccc2)c1; 94.5
bromo: O=C(NCBr)c1cccc(Cc2ccccc2)c1; [NH]C(=O)c1cccc(Cc2ccccc2)c1 + [CH2]Br; 95.0
hydroxy: O=C(NCO)c1cccc(Cc2ccccc2)c1; [NH]C(=O)c1cccc(Cc2ccccc2)c1 + [CH2]O; 97.2
fluoro: O=C(NCF)c1cccc(Cc2ccccc2)c1; [NH]C(=O)c1cccc(Cc2ccccc2)c1 + [CH2]F; 99.5

### Proton affinity

substituent: molecule; product; proton affinity (kcal/mol)
bromo: CC(C)CSCBr; CC(C)C[SH+]CBr; 195.6
formyl: CC(C)CSCC=O; CC(C)C[SH+]CC=O; 201.2
carboxy: CC(C)CSCC(=O)O; CC(C)C[SH+]CC(=O)O; 201.4
acetoxy: CC(=O)OCSCC(C)C; CC(=O)OC[SH+]CC(C)C; 203.1
vinyl: C=CCSCC(C)C; C=CC[SH+]CC(C)C; 205.2
carbamoyl: CC(C)CSCC(N)=O; CC(C)C[SH+]CC(N)=O; 206.8
isopropyl: CC(C)CSCC(C)C; CC(C)C[SH+]CC(C)C; 208.0
aminomethyl: CC(C)CSCCN; CC(C)C[SH+]CCN; 213.3